Computed bonds broken and formed (gas phase, 298.15 K, bond dissociation enthalpies in kJ/mol, machine-learned potential, ±2 kJ/mol):

N#CCOCC1CO1 + hydrogen peroxide (OO) → hydroxymethyloxirane (OCC1CO1) + N#CCOO
Broken: C-O in N#CCOCC1CO1 359, O-O in hydrogen peroxide (OO) 210
Formed: C-O in hydroxymethyloxirane (OCC1CO1) 389, O-O in N#CCOO 192
ΔH = 569 - 581 = -12 kJ/mol